**Electron affinities of radicals, calculated (gas phase, 298.15 K, machine-learned potential, ±1.9 kJ/mol)**

radical: anion; electron affinity (kJ/mol)
- [NH]CC1CC1C=O: [NH-]CC1CC1C=O; 116
- NCC1C[C]1C=O: NCC1C[C-]1C=O; 184
- NC(=O)[CH]C(N)CF: NC(=O)[CH-]C(N)CF; 186
- [CH2]S(=O)C1CCC1=O: [CH2-]S(=O)C1CCC1=O; 199
- CN(CS)C(=O)[CH]CO: CN(CS)C(=O)[CH-]CO; 209
- CSCC#C[CH]C(=O)O: CSCC#C[CH-]C(=O)O; 212
- CN(CS)C(=O)CC[O]: CN(CS)C(=O)CC[O-]; 245
- CS(=O)C1C[CH]C1=O: CS(=O)C1C[CH-]C1=O; 245
- CS(=O)[C]1CCC1=O: CS(=O)[C-]1CCC1=O; 252
- CN(C[S])C(=O)CCO: CN(C[S-])C(=O)CCO; 274
- [NH]C(=O)CC(N)CF: [NH-]C(=O)CC(N)CF; 313
- CSCC#CCC([O])=O: CSCC#CCC(=O)[O-]; 367
- [C]#CC#N: [C-]#CC#N; 417